## Enthalpies of isomers (computed, isolated molecules, 298.15 K, ±0.3 kcal/mol)

### C6H6O

| isomer | relative enthalpy (kcal/mol) |
| --- | --- |
| O=CC1C=CC=C1 | 0.0 |
| CC#C/C=C/C=O | 23.3 |
| CC#CC(C)=C=O | 26.9 |
| C#CC/C=C/C=O | 29.6 |
| CC#CCC=C=O | 30.2 |
| C#CC(=C=O)CC | 30.6 |
| C#CC(=O)CC=C | 32.2 |
| C=C[C@@H]1C=C1C=O | 51.5 |
| C#CCCC#CO | 62.2 |
| C#CC=C=COC | 63.8 |

### C19H28N2O2

| isomer | relative enthalpy (kcal/mol) |
| --- | --- |
| C[C@@H]1CO[C@@H]2CCCCC[C@@]12C(=O)N[C@H]1[C@H]2C[C@H]2CC[C@@H]1C#N | 0.0 |
| C[C@@H]1CO[C@@H]2CCCCC[C@@]12C(=O)N[C@H]1[C@@H]2C[C@@H]2CC[C@H]1C#N | 1.6 |
| C[C@@H]1CO[C@@H]2CCCCC[C@]12C(=O)N[C@@H]1[C@H]2C[C@@H]2CC[C@@H]1C#N | 26.4 |

### C4H8FNOS

| isomer | relative enthalpy (kcal/mol) |
| --- | --- |
| NC(=O)CSCCF | 0.0 |
| CN(CF)C(=O)CS | 7.6 |
| C[S@@](=O)[N@@]1C[C@@H]1CF | 51.4 |

### C6H8BrN

| isomer | relative enthalpy (kcal/mol) |
| --- | --- |
| C=C[C@@H](Br)CCC#N | 0.0 |
| C=CC[C@@H](Br)CC#N | 0.9 |
| C=CCC[C@@H](Br)C#N | 5.5 |
| N#C[C@@H](Br)CC1CC1 | 11.7 |
| C=CC/N=C/C=C/Br | 25.8 |
| C#CCC/C(Br)=N/C | 31.7 |
| C=CC/C=C/C=N/Br | 34.8 |
| C#CC/C(CBr)=N\C | 38.3 |

### C7H11NOS

| isomer | relative enthalpy (kcal/mol) |
| --- | --- |
| C[S@@](=O)[C@H]1CC[C@H](C#N)C1 | 0.0 |
| C[S@@](=O)[C@@H]1CC[C@@H](C#N)C1 | 0.3 |
| C[S@@](=O)[C@H]1CC[C@@H](C#N)C1 | 1.1 |
| C[S@@](=O)[C@@H]1CC[C@H](C#N)C1 | 1.5 |

### C7H11BrO

| isomer | relative enthalpy (kcal/mol) |
| --- | --- |
| C[C@@H]1CCC(=O)[C@@H](Br)C1 | 0.0 |
| C[C@@H]1CCC(=O)[C@H](Br)C1 | 1.6 |